Enthalpies of isomers of C13H14N6O, calculated (gas phase, 298.15 K, machine-learned potential, ±1.3 kJ/mol):

isomer,ΔH relative to the lowest isomer listed (kJ/mol)
C(=C\c1cnccn1)/OC[C@@H]1CCNc2nncnc21,0.0
C(=C/c1cnccn1)/OC[C@@H]1CCNc2nncnc21,6.4